Relaxed molecules, calculated positions (Å). Atoms in the order of the SMILES, hydrogens last

COCCC(=O)CCC#N

atom x y z
C1 0.007 -0.532 -2.996
O2 -0.337 -0.516 -1.627
C3 -0.013 -1.736 -0.996
C4 -0.393 -1.607 0.467
C5 0.389 -0.464 1.080
O6 1.571 -0.574 1.319
C7 -0.364 0.817 1.333
C8 0.556 1.923 1.836
C9 -0.185 3.159 2.077
N10 -0.799 4.122 2.259
H11 -0.253 0.438 -3.407
H12 1.079 -0.706 -3.128
H13 -0.544 -1.311 -3.529
H14 1.061 -1.933 -1.082
H15 -0.557 -2.563 -1.463
H16 -1.466 -1.439 0.553
H17 -0.127 -2.525 0.990
H18 -1.161 0.614 2.052
H19 -0.855 1.099 0.400
H20 1.342 2.116 1.108
H21 1.050 1.618 2.757

Bonds of each atom but hydrogen, with their lengths:
C1: O2 1.412, H11 1.085, H12 1.094, H13 1.093
O2: C1 1.412, C3 1.411
C3: O2 1.411, C4 1.517, H14 1.095, H15 1.095
C4: C3 1.517, C5 1.515, H16 1.089, H17 1.089
C5: C4 1.515, O6 1.211, C7 1.507
O6: C5 1.211
C7: C5 1.507, C8 1.524, H18 1.092, H19 1.091
C8: C7 1.524, C9 1.461, H20 1.089, H21 1.089
C9: C8 1.461, N10 1.156
N10: C9 1.156

Double bond: C5=O6
Triple bond: C9#N10

N#C/C=C/C=N/c1ccc(N)cc1

atom x y z
N1 -2.434 6.087 1.655
C2 -1.798 5.130 1.500
C3 -0.997 3.964 1.317
C4 -1.466 2.861 0.707
C5 -0.645 1.681 0.523
N6 -1.131 0.653 -0.064
C7 -0.310 -0.469 -0.276
C8 -0.929 -1.719 -0.305
C9 -0.190 -2.873 -0.500
C10 1.189 -2.805 -0.711
N11 1.942 -3.967 -0.867
C12 1.805 -1.551 -0.721
C13 1.067 -0.399 -0.503
H14 0.014 4.006 1.696
H15 -2.478 2.819 0.327
H16 0.376 1.711 0.915
H17 -1.999 -1.768 -0.160
H18 -0.683 -3.837 -0.499
H19 2.812 -3.843 -1.357
H20 1.428 -4.757 -1.218
H21 2.869 -1.480 -0.911
H22 1.562 0.562 -0.550

Bonds of each atom but hydrogen, with their lengths:
N1: C2 1.159
C2: N1 1.159, C3 1.426
C3: C2 1.426, C4 1.345, H14 1.081
C4: C3 1.345, C5 1.449, H15 1.082
C5: C4 1.449, N6 1.280, H16 1.094
N6: C5 1.280, C7 1.406
C7: N6 1.406, C8 1.395, C13 1.397
C8: C7 1.395, C9 1.384, H17 1.081
C9: C8 1.384, C10 1.397, H18 1.083
C10: C9 1.397, N11 1.393, C12 1.397
N11: C10 1.393, H19 1.006, H20 1.006
C12: C10 1.397, C13 1.385, H21 1.083
C13: C7 1.397, C12 1.385, H22 1.082

Double bonds: C3=C4, C5=N6
Triple bond: N1#C2
Aromatic bonds: C7:C8, C7:C13, C8:C9, C9:C10, C10:C12, C12:C13

C3=C4 E: C2 and C5 on opposite sides
C5=N6 E: C4 and C7 on opposite sides

C=C(C)c1cc(C(=O)OC)on1

atom x y z
C1 -0.735 2.251 2.451
C2 -0.610 0.921 2.407
C3 -0.797 0.046 3.609
C4 -0.273 0.250 1.148
C5 -0.039 0.805 -0.143
C6 0.226 -0.278 -0.909
C7 0.547 -0.358 -2.348
O8 0.613 0.620 -3.051
O9 0.747 -1.610 -2.750
C10 1.062 -1.736 -4.144
O11 0.165 -1.405 -0.179
N12 -0.152 -1.061 1.123
H13 -0.595 2.867 1.574
H14 -0.985 2.750 3.376
H15 -1.046 0.645 4.481
H16 0.108 -0.524 3.814
H17 -1.592 -0.680 3.436
H18 -0.059 1.829 -0.464
H19 1.980 -1.201 -4.370
H20 0.253 -1.334 -4.747
H21 1.180 -2.799 -4.315

Bonds of each atom but hydrogen, with their lengths:
C1: C2 1.337, H13 1.081, H14 1.080
C2: C1 1.337, C3 1.498, C4 1.466
C3: C2 1.498, H15 1.087, H16 1.089, H17 1.090
C4: C2 1.466, C5 1.425, N12 1.317
C5: C4 1.425, C6 1.353, H18 1.073
C6: C5 1.353, C7 1.477, O11 1.344
C7: C6 1.477, O8 1.206, O9 1.330
O8: C7 1.206
O9: C7 1.330, C10 1.435
C10: O9 1.435, H19 1.086, H20 1.086, H21 1.083
O11: C6 1.344, N12 1.383
N12: C4 1.317, O11 1.383

Double bonds: C1=C2, C7=O8
Aromatic bonds: C4:C5, C4:N12, C5:C6, C6:O11, O11:N12

c1ccc(C[C@@H]2N[C@@H]2Oc2ccccc2)cc1

atom x y z
C1 2.915 3.585 -1.334
C2 3.909 2.615 -1.325
C3 3.577 1.279 -1.117
C4 2.254 0.894 -0.918
C5 1.897 -0.547 -0.667
C6 1.519 -0.779 0.774
N7 0.786 -2.029 1.065
C8 0.120 -0.746 1.222
O9 -0.850 -0.439 0.280
C10 -2.092 -0.987 0.470
C11 -3.083 -0.551 -0.406
C12 -4.371 -1.047 -0.289
C13 -4.682 -1.978 0.700
C14 -3.687 -2.408 1.565
C15 -2.385 -1.921 1.457
C16 1.261 1.877 -0.925
C17 1.589 3.211 -1.134
H18 3.169 4.622 -1.498
H19 4.942 2.895 -1.481
H20 4.355 0.526 -1.116
H21 2.745 -1.187 -0.913
H22 1.060 -0.854 -1.294
H23 2.257 -0.456 1.501
H24 1.048 -2.407 1.968
H25 -0.120 -0.403 2.222
H26 -2.824 0.173 -1.165
H27 -5.137 -0.705 -0.971
H28 -5.687 -2.363 0.790
H29 -3.913 -3.135 2.333
H30 -1.616 -2.286 2.120
H31 0.230 1.587 -0.767
H32 0.809 3.961 -1.142

Bonds of each atom but hydrogen, with their lengths:
C1: C2 1.389, C17 1.392, H18 1.080
C2: C1 1.389, C3 1.392, H19 1.082
C3: C2 1.392, C4 1.392, H20 1.083
C4: C3 1.392, C5 1.506, C16 1.397
C5: C4 1.506, C6 1.508, H21 1.091, H22 1.090
C6: C5 1.508, N7 1.478, C8 1.469, H23 1.085
N7: C6 1.478, C8 1.454, H24 1.013
C8: C6 1.469, N7 1.454, O9 1.387, H25 1.084
O9: C8 1.387, C10 1.371
C10: O9 1.371, C11 1.393, C15 1.390
C11: C10 1.393, C12 1.385, H26 1.080
C12: C11 1.385, C13 1.393, H27 1.081
C13: C12 1.393, C14 1.387, H28 1.080
C14: C13 1.387, C15 1.394, H29 1.081
C15: C10 1.390, C14 1.394, H30 1.079
C16: C4 1.397, C17 1.390, H31 1.083
C17: C1 1.392, C16 1.390, H32 1.082

Aromatic bonds: C1:C2, C1:C17, C2:C3, C3:C4, C4:C16, C10:C11, C10:C15, C11:C12, C12:C13, C13:C14, C14:C15, C16:C17